## Deprotonation enthalpies (computed, gas phase, 298.15 K, from a machine-learned potential, ±0.5 kcal/mol)

### CCc1csc(N)n1

{"ion_formed": "CCc1csc([NH-])n1", "atom": "N", "deprotonation_enthalpy_kcal_per_mol": 354.0}

### CCc1csc(O)n1

{"ion_formed": "CCc1csc([O-])n1", "atom": "O", "deprotonation_enthalpy_kcal_per_mol": 332.9}

### CCc1csc(OC(C)=O)n1

{"ion_formed": "[CH2-]C(=O)Oc1nc(CC)cs1", "atom": "C", "deprotonation_enthalpy_kcal_per_mol": 352.2}

### CCc1csc(S)n1

{"ion_formed": "CCc1csc([S-])n1", "atom": "S", "deprotonation_enthalpy_kcal_per_mol": 330.5}